Isomers of C9H13N3O2 (computed, isolated molecules, 298.15 K, ±1 kJ/mol)

isomer	relative enthalpy (kJ/mol)
c1nc(C[C@@H]2O[C@@H]3CCC[C@@H]3O2)n[nH]1	0.0
c1nc(C[C@H]2O[C@@H]3CCC[C@@H]3O2)n[nH]1	7.6
c1nc(CC2O[C@H]3CCC[C@@H]3O2)n[nH]1	74.9